**Conformers, calculated (isolated molecules, atoms numbered as in the SMILES, hydrogens last, machine-learned potential, ±0.1 kcal/mol)**

NC(=O)[C@@H]1C[C@@H](Cl)C[C@@H](S(N)(=O)=O)O1:

| conformer | shape | energy above the lowest (kcal/mol) |
| --- | --- | --- |
| 1 | H15-N1-C2-O3 1°; N1-C2-C4-C5 154°; C8-C9-S10-N11 69°; C9-S10-N11-H24 -72°; C2 on C4 axial; Cl7 on C6 equatorial; S10 on C9 equatorial | 0.00 |
| 2 | H15-N1-C2-O3 179°; N1-C2-C4-C5 155°; C8-C9-S10-N11 -64°; C9-S10-N11-H24 118°; C2 on C4 axial; Cl7 on C6 equatorial; S10 on C9 equatorial | 1.36 |
| 3 | H15-N1-C2-O3 173°; N1-C2-C4-C5 135°; C8-C9-S10-N11 -177°; C9-S10-N11-H24 -114° | 3.62 |
| 4 | H15-N1-C2-O3 4°; N1-C2-C4-C5 138°; C8-C9-S10-N11 64°; C9-S10-N11-H24 -117° | 4.19 |
| 5 | H15-N1-C2-O3 179°; N1-C2-C4-C5 141°; C8-C9-S10-N11 -60°; C9-S10-N11-H24 116° | 4.28 |

NC(=O)[C@@H]1C[C@H](Cl)C[C@@H](S(N)(=O)=O)O1:

| conformer | shape | energy above the lowest (kcal/mol) |
| --- | --- | --- |
| 1 | H15-N1-C2-O3 -179°; N1-C2-C4-C5 136°; C8-C9-S10-N11 -67°; C9-S10-N11-H24 -112°; C2 on C4 equatorial; Cl7 on C6 equatorial; S10 on C9 axial | 0.00 |
| 2 | H15-N1-C2-O3 -3°; N1-C2-C4-C5 142°; C8-C9-S10-N11 63°; C9-S10-N11-H24 103°; C2 on C4 axial; Cl7 on C6 axial; S10 on C9 equatorial | 0.69 |
| 3 | H15-N1-C2-O3 -6°; N1-C2-C4-C5 143°; C8-C9-S10-N11 -66°; C9-S10-N11-H24 121°; C2 on C4 axial; Cl7 on C6 axial; S10 on C9 equatorial | 1.76 |
| 4 | H15-N1-C2-O3 -164°; N1-C2-C4-C5 -55°; C8-C9-S10-N11 176°; C9-S10-N11-H24 -62°; C2 on C4 axial; Cl7 on C6 axial; S10 on C9 equatorial | 2.91 |
| 5 | H15-N1-C2-O3 178°; N1-C2-C4-C5 138°; C8-C9-S10-N11 -62°; C9-S10-N11-H24 -114° | 3.31 |

NC(=O)[C@@H]1C[C@H](Cl)C[C@H](S(N)(=O)=O)O1:

| conformer | shape | energy above the lowest (kcal/mol) |
| --- | --- | --- |
| 1 | H15-N1-C2-O3 -2°; N1-C2-C4-C5 136°; C8-C9-S10-N11 -58°; C9-S10-N11-H24 119°; C2 on C4 equatorial; Cl7 on C6 equatorial; S10 on C9 equatorial | 0.00 |
| 2 | H15-N1-C2-O3 1°; N1-C2-C4-C5 110°; C8-C9-S10-N11 174°; C9-S10-N11-H24 -120°; C2 on C4 equatorial; Cl7 on C6 equatorial; S10 on C9 equatorial | 0.02 |
| 3 | H15-N1-C2-O3 -3°; N1-C2-C4-C5 140°; C8-C9-S10-N11 -63°; C9-S10-N11-H24 -64°; C2 on C4 equatorial; Cl7 on C6 equatorial; S10 on C9 equatorial | 0.41 |
| 4 | H15-N1-C2-O3 0°; N1-C2-C4-C5 127°; C8-C9-S10-N11 66°; C9-S10-N11-H24 116°; C2 on C4 equatorial; Cl7 on C6 equatorial; S10 on C9 equatorial | 0.75 |
| 5 | H15-N1-C2-O3 -10°; N1-C2-C4-C5 -37°; C8-C9-S10-N11 180°; C9-S10-N11-H24 -147°; hydrogen bond N11-H···O3 1.96 Å | 4.12 |

NC(=O)[C@@H]1C[C@@H](Cl)C[C@@H]1NC(=O)Oc1ccc(C=O)cc1O:

| conformer | shape | energy above the lowest (kcal/mol) |
| --- | --- | --- |
| 1 | H23-N1-C2-O3 3°; N1-C2-C4-C5 -141°; C8-C9-N10-C11 161°; C9-N10-C11-O12 -14°; N10-C11-O13-C14 174°; hydrogen bond O22-H···O12 1.73 Å | 0.00 |
| 2 | H23-N1-C2-O3 -1°; N1-C2-C4-C5 -123°; C8-C9-N10-C11 70°; C9-N10-C11-O12 -3°; N10-C11-O13-C14 -172°; hydrogen bond N10-H···O3 1.94 Å; hydrogen bond O22-H···O12 1.75 Å | 2.02 |
| 3 | H23-N1-C2-O3 6°; N1-C2-C4-C5 -141°; C8-C9-N10-C11 170°; C9-N10-C11-O12 169°; N10-C11-O13-C14 -179° | 2.38 |
| 4 | H23-N1-C2-O3 3°; N1-C2-C4-C5 -142°; C8-C9-N10-C11 169°; C9-N10-C11-O12 166°; N10-C11-O13-C14 168°; hydrogen bond O22-H···O12 1.73 Å | 2.63 |
| 5 | H23-N1-C2-O3 9°; N1-C2-C4-C5 -152°; C8-C9-N10-C11 175°; C9-N10-C11-O12 -10°; N10-C11-O13-C14 -180° | 4.41 |